Tautomers (calculated, isolated molecules, 298.15 K, ±0.4 kcal/mol):

tautomer A	tautomer B	ΔH (A to B) (kcal/mol)	ΔG (A to B) (kcal/mol)	B at equilibrium (%)
Cc1ncccn1	C=C1N=CC=CN1	24.2	24.4	<1
O=C(CS)SCO	OCSC(O)=CS	14.8	15.0	<1
O=C(CS)SCO	OCSC(O)C=S	19.2	20.0	<1
O=C(CF)OC[N+](=O)[O-]	O=C(CF)OC=[N+]([O-])O	17.1	16.8	<1
O=C(CF)OC[N+](=O)[O-]	O=[N+]([O-])COC(O)=CF	26.2	26.3	<1
O=C(CF)OC[N+](=O)[O-]	[O-][N+](O)=COC(O)=CF	40.2	40.5	<1
CC(=N)OC(C)=O	C=C(O)OC(C)=N	19.7	20.7	<1
CC(O)C(O)CC(=O)O	CC(O)C(O)C=C(O)O	22.2	22.7	<1
NC(CS)CC(=O)O	NC(C=C(O)O)CS	21.0	21.6	<1
NC(=O)c1nocc1F	N=C(O)c1nocc1F	12.8	13.4	<1
CC(=O)NCC(N)CN	CC(O)=NCC(N)CN	15.0	15.2	<1
CC(=O)NCC(N)CN	C=C(O)NCC(N)CN	27.2	27.0	<1
O=CCNCS	OC=CNCS	4.7	5.0	<1
CS(=O)c1ccc(N)o1	CS(=O)C1=CCC(=N)O1	4.4	4.6	<1
O=Cc1ccc(S)o1	OC=C1C=CC(=S)O1	3.1	4.0	<1
O=Cc1ccc(S)o1	O=CC1=CCC(=S)O1	7.6	7.9	<1
O=Cc1ccc(S)o1	O=CC1C=CC(=S)O1	5.9	6.0	<1
O=CCNC(=O)NCO	OC=CN=C(O)NCO	20.8	21.2	<1
O=CCNC(=O)NCO	O=CCNC(O)=NCO	15.9	16.1	<1
O=CCNC(=O)NCO	O=C(NC=CO)NCO	4.9	5.5	<1
O=CCNC(=O)NCO	O=CCN=C(O)NCO	15.8	16.3	<1